Electron affinities of radicals, calculated (gas phase, 298.15 K, machine-learned potential, ±2 kJ/mol)

| radical | anion | electron affinity (kJ/mol) |
| --- | --- | --- |
| CS[CH]C(=O)N(C)C | CS[CH-]C(=O)N(C)C | 156.4 |
| CSCN(C)C(=O)[CH]S | CSCN(C)C(=O)[CH-]S | 168.0 |
| CS[CH]C(=O)N(C)CS | CS[CH-]C(=O)N(C)CS | 192.5 |
| CSCC(=O)N(C)C[S] | CSCC(=O)N(C)C[S-] | 256.3 |
| CSCN(C)C(=O)C[S] | CSCN(C)C(=O)C[S-] | 257.4 |